**Calculated bonds broken and formed (gas phase, 298.15 K, bond dissociation enthalpies in kJ/mol, ±1.8 kJ/mol)**

CC(=O)C(=O)CCl + [H][H] (hydrogen) → CC(=O)C=O + CCl (chloromethane); broken C-C in CC(=O)C(=O)CCl 329.5, H-H in [H][H] (hydrogen) 435.4; formed C-H in CC(=O)C=O 370.7, C-H in CCl (chloromethane) 414.8; ΔH 764.9 - 785.5 = -20.6 kJ/mol